Conformers (calculated, gas phase, atoms numbered as in the SMILES, hydrogens last, ±0.4 kJ/mol)

C#CC/C=C/C=N/C(C)=O:

{"conformer": "1", "shape": "C2-C3-C4-C5 -1°; C4-C5-C6-N7 -179°; C6-N7-C8-C9 -141°", "energy_above_the_lowest_kj_per_mol": 0.00}
{"conformer": "2", "shape": "C2-C3-C4-C5 -126°; C4-C5-C6-N7 -179°; C6-N7-C8-C9 -139°", "energy_above_the_lowest_kj_per_mol": 2.73}
{"conformer": "3", "shape": "C2-C3-C4-C5 124°; C4-C5-C6-N7 -179°; C6-N7-C8-C9 -142°", "energy_above_the_lowest_kj_per_mol": 3.18}
{"conformer": "4", "shape": "C2-C3-C4-C5 0°; C4-C5-C6-N7 180°; C6-N7-C8-C9 -180°", "energy_above_the_lowest_kj_per_mol": 3.54}

C#CC/C=C/C=N\C(C)=O:

{"conformer": "1", "shape": "C2-C3-C4-C5 1°; C4-C5-C6-N7 177°; C6-N7-C8-C9 -107°", "energy_above_the_lowest_kj_per_mol": 0.00}
{"conformer": "2", "shape": "C2-C3-C4-C5 -126°; C4-C5-C6-N7 -178°; C6-N7-C8-C9 113°", "energy_above_the_lowest_kj_per_mol": 2.72}
{"conformer": "3", "shape": "C2-C3-C4-C5 124°; C4-C5-C6-N7 177°; C6-N7-C8-C9 -112°", "energy_above_the_lowest_kj_per_mol": 2.72}
{"conformer": "4", "shape": "C2-C3-C4-C5 -127°; C4-C5-C6-N7 177°; C6-N7-C8-C9 -116°", "energy_above_the_lowest_kj_per_mol": 3.57}

C#CC/C=C\C=N/C(C)=O:

{"conformer": "1", "shape": "C2-C3-C4-C5 124°; C4-C5-C6-N7 -179°; C6-N7-C8-C9 109°", "energy_above_the_lowest_kj_per_mol": 0.00}
{"conformer": "2", "shape": "C2-C3-C4-C5 127°; C4-C5-C6-N7 -178°; C6-N7-C8-C9 111°", "energy_above_the_lowest_kj_per_mol": 0.01}
{"conformer": "3", "shape": "C2-C3-C4-C5 -129°; C4-C5-C6-N7 179°; C6-N7-C8-C9 -111°", "energy_above_the_lowest_kj_per_mol": 0.06}
{"conformer": "4", "shape": "C2-C3-C4-C5 -124°; C4-C5-C6-N7 -176°; C6-N7-C8-C9 108°", "energy_above_the_lowest_kj_per_mol": 0.73}

C#CC/C=C/C=N/C(F)(F)F:

{"conformer": "1", "shape": "C2-C3-C4-C5 -128°; C4-C5-C6-N7 179°; C6-N7-C8-F9 1°", "energy_above_the_lowest_kj_per_mol": 0.00}
{"conformer": "2", "shape": "C2-C3-C4-C5 1°; C4-C5-C6-N7 -180°; C6-N7-C8-F9 179°", "energy_above_the_lowest_kj_per_mol": 1.13}
{"conformer": "3", "shape": "C2-C3-C4-C5 0°; C4-C5-C6-N7 0°; C6-N7-C8-F9 -60°", "energy_above_the_lowest_kj_per_mol": 9.82}
{"conformer": "4", "shape": "C2-C3-C4-C5 -123°; C4-C5-C6-N7 3°; C6-N7-C8-F9 0°", "energy_above_the_lowest_kj_per_mol": 10.74}